Enthalpies of homolysis, computed (isolated molecules, 298.15 K, from a machine-learned potential, ±2 kJ/mol)

**C=CC(O)c1nnns1**

bond: radicals formed | enthalpy of homolysis (kJ/mol)
C-H: C=C[C](O)c1nnns1 + hydrogen atom, [H] | 290
C-O: C=C[CH]c1nnns1 + hydroxyl radical, [OH] | 305
C-C: vinyl radical, [CH]=C + O[CH]c1nnns1 | 342
C-C: C=C[CH]O + [c]1nnns1 | 369
O-H: C=CC([O])c1nnns1 + hydrogen atom, [H] | 453
C-H: C=[C]C(O)c1nnns1 + hydrogen atom, [H] | 464
C-H: [CH]=CC(O)c1nnns1 + hydrogen atom, [H] | 467

**C=CC(OC)C1CCOC(N)N1**

C-C: C=C[CH]OC + NC1N[CH]CCO1 | 282
C-O: C=C[CH]C1CCOC(N)N1 + methoxy radical, C[O] | 310
C-H: C=C[C](OC)C1CCOC(N)N1 + hydrogen atom, [H] | 359
C-O: C=CC([O])C1CCOC(N)N1 + methyl radical, [CH3] | 360
C-N: C=CC(OC)C1CCO[CH]N1 + amino radical, [NH2] | 382
C-H: C=CC(OC)[C]1CCOC(N)N1 + hydrogen atom, [H] | 384
C-H: C=CC(OC)C1CCO[C](N)N1 + hydrogen atom, [H] | 391
C-H: C=CC(OC)C1C[CH]OC(N)N1 + hydrogen atom, [H] | 404
C-C: vinyl radical, [CH]=C + CO[CH]C1CCOC(N)N1 | 412
C-H: [CH2]OC(C=C)C1CCOC(N)N1 + hydrogen atom, [H] | 417
N-H: C=CC(OC)C1CCOC(N)[N]1 + hydrogen atom, [H] | 419
C-H: C=CC(OC)C1[CH]COC(N)N1 + hydrogen atom, [H] | 429
N-H: C=CC(OC)C1CCOC([NH])N1 + hydrogen atom, [H] | 443
C-H: C=[C]C(OC)C1CCOC(N)N1 + hydrogen atom, [H] | 460
C-H: [CH]=CC(OC)C1CCOC(N)N1 + hydrogen atom, [H] | 466